Bonds broken and formed, computed (isolated molecules, 298.15 K, bond dissociation enthalpies in kJ/mol, from a machine-learned potential, ±2 kJ/mol)

CSCN=CCC(=O)O + hydrogen bromide, Br -> O=C(O)CC=NCBr + methanethiol, CS; broken C-S in CSCN=CCC(=O)O 259.7, Br-H in hydrogen bromide, Br 364.7; formed C-Br in O=C(O)CC=NCBr 242.1, S-H in methanethiol, CS 360.3; ΔH 624.4 - 602.4 = 22.0 kJ/mol

CC(=O)NC1COC(C(F)(F)F)C1 + methane, C -> CC1COC(C(F)(F)F)C1 + acetamide, CC(N)=O; broken C-N in CC(=O)NC1COC(C(F)(F)F)C1 398.5, C-H in methane, C 438.0; formed C-C in CC1COC(C(F)(F)F)C1 371.4, N-H in acetamide, CC(N)=O 466.9; ΔH 836.5 - 838.3 = -1.8 kJ/mol